Relaxed molecules, calculated positions (Å). Atoms in the order of the SMILES, hydrogens last

atom x y z
C1 -0.687 -2.218 2.022
C2 -0.099 -0.900 1.592
O3 -0.428 0.158 2.104
N4 0.823 -0.955 0.594
C5 1.388 0.255 0.042
C6 0.539 0.896 -1.065
N7 0.469 -0.043 -2.165
O8 1.226 2.087 -1.470
B9 -0.942 1.227 -0.560
O10 -1.953 0.335 -0.720
O11 -1.155 2.467 -0.054
H12 -0.576 -2.311 3.100
H13 -0.223 -3.073 1.535
H14 -1.752 -2.206 1.796
H15 0.951 -1.820 0.103
H16 2.373 0.034 -0.373
H17 1.508 0.971 0.851
H18 1.406 -0.252 -2.492
H19 -0.015 0.382 -2.947
H20 0.811 2.831 -1.023
H21 -1.619 -0.452 -1.163
H22 -2.043 2.586 0.288

Bonds of each atom but hydrogen, with their lengths:
C1: C2 1.506, H12 1.088, H13 1.088, H14 1.089
C2: C1 1.506, O3 1.221, N4 1.360
O3: C2 1.221
N4: C2 1.360, C5 1.445, H15 1.003
C5: N4 1.445, C6 1.535, H16 1.091, H17 1.087
C6: C5 1.535, N7 1.448, O8 1.433, B9 1.599
N7: C6 1.448, H18 1.014, H19 1.013
O8: C6 1.433, H20 0.962
B9: C6 1.599, O10 1.358, O11 1.356
O10: B9 1.358, H21 0.963
O11: B9 1.356, H22 0.959

Double bond: C2=O3

SMILES: CC(=O)NC[C@](N)(O)B(O)O

atom x y z
C1 -0.269 -2.415 -0.582
S2 -1.201 -1.266 0.375
O3 -2.070 -0.538 -0.508
O4 -1.730 -1.938 1.522
C5 0.023 -0.102 0.984
N6 0.548 0.742 -0.052
C7 1.754 0.438 -0.615
O8 2.392 -0.557 -0.351
C9 -0.189 1.925 -0.440
C10 -0.205 2.929 0.637
N11 -0.214 3.689 1.506
H12 0.212 -1.895 -1.406
H13 0.467 -2.895 0.057
H14 -0.993 -3.137 -0.951
H15 0.830 -0.666 1.446
H16 -0.506 0.482 1.740
H17 2.084 1.191 -1.344
H18 -1.213 1.656 -0.698
H19 0.281 2.358 -1.322

Bonds of each atom but hydrogen, with their lengths:
C1: S2 1.762, H12 1.087, H13 1.086, H14 1.087
S2: C1 1.762, O3 1.437, O4 1.431, C5 1.796
O3: S2 1.437
O4: S2 1.431
C5: S2 1.796, N6 1.436, H15 1.088, H16 1.092
N6: C5 1.436, C7 1.365, C9 1.447
C7: N6 1.365, O8 1.211, H17 1.099
O8: C7 1.211
C9: N6 1.447, C10 1.472, H18 1.090, H19 1.089
C10: C9 1.472, N11 1.154
N11: C10 1.154

Double bonds: S2=O3, S2=O4, C7=O8
Triple bond: C10#N11

SMILES: CS(=O)(=O)CN(C=O)CC#N

atom x y z
C1 -0.666 -0.995 3.605
C2 -0.468 -0.281 2.654
C3 -0.211 0.578 1.496
C4 -1.479 0.946 0.736
C5 -1.409 1.967 -0.213
C6 -2.527 2.325 -0.951
C7 -3.735 1.660 -0.752
C8 -3.811 0.642 0.187
C9 -2.687 0.286 0.931
C10 0.807 -0.058 0.562
C11 1.975 0.611 0.225
C12 2.889 0.043 -0.659
C13 2.655 -1.207 -1.223
C14 3.648 -1.838 -2.158
C15 1.476 -1.874 -0.880
C16 0.564 -1.311 -0.001
H17 -0.833 -1.618 4.448
H18 0.226 1.506 1.870
H19 -0.467 2.475 -0.379
H20 -2.458 3.119 -1.681
H21 -4.608 1.937 -1.327
H22 -4.745 0.121 0.348
H23 -2.753 -0.499 1.671
H24 2.179 1.584 0.656
H25 3.794 0.581 -0.911
H26 4.298 -1.088 -2.606
H27 3.143 -2.375 -2.960
H28 4.278 -2.554 -1.629
H29 1.272 -2.845 -1.311
H30 -0.345 -1.842 0.251

Bonds of each atom but hydrogen, with their lengths:
C1: C2 1.206, H17 1.061
C2: C1 1.206, C3 1.465
C3: C2 1.465, C4 1.523, C10 1.521, H18 1.092
C4: C3 1.523, C5 1.396, C9 1.390
C5: C4 1.396, C6 1.387, H19 1.083
C6: C5 1.387, C7 1.393, H20 1.081
C7: C6 1.393, C8 1.387, H21 1.081
C8: C7 1.387, C9 1.394, H22 1.082
C9: C4 1.390, C8 1.394, H23 1.081
C10: C3 1.521, C11 1.388, C16 1.395
C11: C10 1.388, C12 1.393, H24 1.084
C12: C11 1.393, C13 1.391, H25 1.083
C13: C12 1.391, C14 1.503, C15 1.397
C14: C13 1.503, H26 1.089, H27 1.089, H28 1.091
C15: C13 1.397, C16 1.386, H29 1.082
C16: C10 1.395, C15 1.386, H30 1.082

Triple bond: C1#C2
Aromatic bonds: C4:C5, C4:C9, C5:C6, C6:C7, C7:C8, C8:C9, C10:C11, C10:C16, C11:C12, C12:C13, C13:C15, C15:C16

C3 [C@H]: H18, C4, C10 anticlockwise seen from C2

SMILES: C#C[C@H](c1ccccc1)c1ccc(C)cc1

atom x y z
C1 3.384 -2.089 1.008
O2 2.981 -0.805 0.525
C3 1.652 -0.672 0.347
O4 0.874 -1.565 0.580
C5 1.359 0.684 -0.157
C6 0.165 1.231 -0.437
C7 -1.249 0.696 -0.341
C8 -1.443 -0.504 -1.273
C9 -1.593 0.314 1.101
C10 -2.195 1.813 -0.788
H11 2.912 -2.300 1.965
H12 4.461 -2.035 1.116
H13 3.108 -2.864 0.298
H14 2.241 1.289 -0.308
H15 0.229 2.254 -0.798
H16 -2.483 -0.830 -1.228
H17 -0.807 -1.335 -0.981
H18 -1.218 -0.230 -2.304
H19 -2.638 0.005 1.153
H20 -1.462 1.170 1.766
H21 -0.972 -0.504 1.452
H22 -1.987 2.115 -1.814
H23 -2.094 2.690 -0.147
H24 -3.229 1.474 -0.736

Bonds of each atom but hydrogen, with their lengths:
C1: O2 1.430, H11 1.088, H12 1.084, H13 1.087
O2: C1 1.430, C3 1.347
C3: O2 1.347, O4 1.207, C5 1.476
O4: C3 1.207
C5: C3 1.476, C6 1.343, H14 1.080
C6: C5 1.343, C7 1.515, H15 1.087
C7: C6 1.515, C8 1.532, C9 1.531, C10 1.530
C8: C7 1.532, H16 1.091, H17 1.086, H18 1.090
C9: C7 1.531, H19 1.091, H20 1.092, H21 1.085
C10: C7 1.530, H22 1.090, H23 1.091, H24 1.089

Double bonds: C3=O4, C5=C6

C5=C6 Z: C3 and C7 on the same side

SMILES: COC(=O)/C=C\C(C)(C)C

atom x y z
C1 0.053 0.785 -3.627
C2 -0.327 1.012 -2.363
C3 0.029 0.074 -1.317
C4 -0.240 0.086 0.002
C5 0.355 -1.024 0.827
O6 0.702 -2.055 0.282
C7 0.556 -0.819 2.287
C8 1.020 -1.815 3.043
C9 -1.058 1.134 0.694
F10 -0.292 2.033 1.335
F11 -1.849 1.821 -0.132
F12 -1.858 0.582 1.618
H13 0.618 -0.099 -3.889
H14 -0.197 1.473 -4.421
H15 -0.891 1.899 -2.121
H16 0.625 -0.775 -1.638
H17 0.335 0.147 2.715
H18 1.235 -2.778 2.602
H19 1.186 -1.680 4.101

Bonds of each atom but hydrogen, with their lengths:
C1: C2 1.339, H13 1.081, H14 1.080
C2: C1 1.339, C3 1.449, H15 1.079
C3: C2 1.449, C4 1.346, H16 1.086
C4: C3 1.346, C5 1.506, C9 1.499
C5: C4 1.506, O6 1.217, C7 1.488
O6: C5 1.217
C7: C5 1.488, C8 1.334, H17 1.079
C8: C7 1.334, H18 1.081, H19 1.079
C9: C4 1.499, F10 1.344, F11 1.334, F12 1.341
F10: C9 1.344
F11: C9 1.334
F12: C9 1.341

Double bonds: C1=C2, C3=C4, C5=O6, C7=C8

C3=C4 Z: C2 and C9 on the same side

SMILES: C=C/C=C(/C(=O)C=C)C(F)(F)F

atom x y z
O1 -1.531 -0.652 1.249
O2 -0.412 0.012 1.575
C3 0.397 0.293 0.637
C4 0.059 -0.033 -0.781
F5 0.844 0.733 -1.574
F6 0.339 -1.327 -1.046
H7 1.293 0.816 0.936
H8 -0.991 0.156 -0.996

Bonds of each atom but hydrogen, with their lengths:
O1: O2 1.341
O2: O1 1.341, C3 1.270
C3: O2 1.270, C4 1.494, H7 1.080
C4: C3 1.494, F5 1.353, F6 1.350, H8 1.088
F5: C4 1.353
F6: C4 1.350

Double bond: O2=C3

O2=C3 Z: O1 and C4 on the same side

SMILES: [O-]/[O+]=C\C(F)F